Vibrations (calculated, isolated molecules, harmonic):

C/C(=C(\S)c1cnon1)[C@H]1CC[C@H](S(C)(=O)=O)N1, C10H15N3O3S2:

Harmonic vibrations (cm^-1): 31, 39, 57, 69, 80, 86, 106, 135, 182, 188, 197, 209, 214, 233, 239, 281, 300, 322, 337, 372, 392, 413, 466, 506, 517, 558, 605, 635, 648, 682, 709, 725, 777, 825, 858, 870, 887, 888, 903, 926, 946, 969, 970, 972, 1001, 1010, 1015, 1033, 1053, 1067, 1084, 1130, 1147, 1167, 1194, 1210, 1242, 1285, 1292, 1301, 1330, 1337, 1350, 1352, 1369, 1396, 1411, 1421, 1453, 1457, 1459, 1475, 1488, 1493, 1501, 1515, 1588, 1675, 2693, 3036, 3045, 3058, 3077, 3080, 3087, 3101, 3127, 3142, 3144, 3164, 3172, 3279, 3532
Zero-point energy: 672 kJ/mol
Entropy at 298.15 K (vibrations below 60 cm^-1 counted as 60): 579.2 J/(mol K)
Rotational constants (GHz): 0.551, 0.268, 0.200

C/C(=C(\S)c1cnon1)[C@H]1CC[C@@H](S(C)(=O)=O)N1, C10H15N3O3S2:

Harmonic vibrations (cm^-1): 31, 40, 50, 59, 83, 96, 147, 161, 186, 196, 199, 214, 227, 238, 253, 282, 300, 329, 334, 375, 382, 415, 458, 498, 511, 556, 596, 633, 643, 667, 684, 726, 779, 839, 852, 874, 890, 896, 909, 922, 952, 966, 968, 973, 981, 995, 1014, 1044, 1052, 1071, 1081, 1086, 1146, 1175, 1189, 1206, 1229, 1276, 1289, 1300, 1325, 1340, 1344, 1358, 1368, 1391, 1414, 1420, 1448, 1455, 1457, 1470, 1489, 1494, 1501, 1512, 1588, 1672, 2690, 3033, 3036, 3063, 3064, 3078, 3087, 3099, 3124, 3140, 3151, 3168, 3184, 3278, 3556
Zero-point energy: 672 kJ/mol
Entropy at 298.15 K (vibrations below 60 cm^-1 counted as 60): 575.3 J/(mol K)
Rotational constants (GHz): 0.647, 0.194, 0.171

CC(=O)CC[C@H](C)F, C6H11FO:

Harmonic vibrations (cm^-1): 47, 55, 102, 116, 217, 231, 275, 313, 412, 450, 466, 502, 615, 762, 787, 870, 922, 932, 976, 1027, 1050, 1124, 1144, 1167, 1207, 1226, 1282, 1351, 1380, 1390, 1410, 1415, 1435, 1459, 1470, 1475, 1487, 1495, 1507, 1773, 3035, 3044, 3047, 3052, 3080, 3085, 3108, 3115, 3131, 3138, 3164
Zero-point energy: 427 kJ/mol
Entropy at 298.15 K (vibrations below 60 cm^-1 counted as 60): 403.1 J/(mol K)
Rotational constants (GHz): 3.858, 1.077, 0.998

CS(=O)(=O)/C=C(\CF)C1CC1, C7H11FO2S:

Harmonic vibrations (cm^-1): 19, 43, 63, 88, 159, 190, 209, 219, 257, 291, 346, 361, 426, 502, 519, 558, 615, 746, 760, 798, 803, 854, 864, 931, 938, 974, 981, 1031, 1053, 1071, 1090, 1102, 1138, 1169, 1186, 1205, 1238, 1278, 1305, 1353, 1372, 1409, 1425, 1459, 1462, 1474, 1502, 1516, 1677, 3058, 3075, 3149, 3157, 3164, 3173, 3174, 3193, 3199, 3238, 3251
Zero-point energy: 460 kJ/mol
Entropy at 298.15 K (vibrations below 60 cm^-1 counted as 60): 456.7 J/(mol K)
Rotational constants (GHz): 1.488, 0.619, 0.505